# Proton affinities of C#CC1CCCC(F)N1, calculated (isolated molecules, 298.15 K, ±0.5 kcal/mol)

ion formed,atom,proton affinity (kcal/mol)
C#CC1CCCC(F)[NH2+]1,N,214.4